## Calculated tautomers (gas phase, 298.15 K, ±0.7 kcal/mol)

tautomer A	tautomer B	ΔH (A to B) (kcal/mol)	ΔG (A to B) (kcal/mol)
CSCNC(=O)c1cccc(C(N)=O)c1	CSCNC(=O)c1cccc(C(=N)O)c1	11.7	11.9
CSCNC(=O)c1cccc(C(N)=O)c1	CSCN=C(O)c1cccc(C(N)=O)c1	11.2	11.4
CSCNC(=O)c1cccc(C(N)=O)c1	CSCN=C(O)c1cccc(C(=N)O)c1	22.8	23.3
CSCNC(=O)c1cccc(C2CC2)c1	CSCN=C(O)c1cccc(C2CC2)c1	12.1	12.3
CSCNC(=O)c1cccc(CN)c1	CSCN=C(O)c1cccc(CN)c1	12.0	12.2
CSCNC(=O)c1cccc(CO)c1	CSCN=C(O)c1cccc(CO)c1	11.4	11.7
CSCNC(=O)c1cccc(N(C)C)c1	CSCN=C(O)c1cccc(N(C)C)c1	12.3	12.5
CSCNC(=O)c1cccc(NC(C)=O)c1	C=C(O)Nc1cccc(C(O)=NCSC)c1	36.4	37.2
CSCNC(=O)c1cccc(NC(C)=O)c1	CSCNC(=O)c1cccc(N=C(C)O)c1	10.1	10.6
CSCNC(=O)c1cccc(NC(C)=O)c1	CSCN=C(O)c1cccc(N=C(C)O)c1	21.8	22.6
CSCNC(=O)c1cccc(NC(C)=O)c1	C=C(O)Nc1cccc(C(=O)NCSC)c1	24.8	25.3
CSCNC(=O)c1cccc(O)c1	CSCN=C(O)c1cccc(O)c1	11.7	11.9
CSCNC(=O)c1cccc(O)c1	CSCNC(=O)C1=CC=CC(=O)C1	18.2	17.5
CSCNC(=O)c1cccc(O)c1	CSCN=C(O)C1=CC=CC(=O)C1	28.4	28.0
CSCNC(=O)c1cccc(S(C)(=O)=O)c1	CSCN=C(O)c1cccc(S(C)(=O)=O)c1	11.4	11.6
CSCNC(=O)c1cccc(S)c1	CSCN=C(O)c1cccc(S)c1	11.4	11.5
CSCNC(=O)c1cccc(S)c1	CSCN=C(O)C1=CC=CC(=S)C1	34.5	34.8
CSCNC(=O)c1cccc(S)c1	CSCNC(=O)C1=CC=CC(=S)C1	24.5	24.5
CSCNC(=O)c1cccc([N+](=O)[O-])c1	CSCN=C(O)c1cccc([N+](=O)[O-])c1	11.0	11.2
CSc1cccc(C(=O)NCBr)c1	CSc1cccc(C(O)=NCBr)c1	11.7	11.9
CSc1cccc(C(=O)NCC#N)c1	CSc1cccc(C(O)=NCC#N)c1	11.7	12.4